Acidities (computed, gas phase, 298.15 K, from a machine-learned potential, ±2 kJ/mol)

COc1ccc2ccc(C(N)=O)nc2c1:

ion formed: atom | deprotonation enthalpy (kJ/mol)
- COc1ccc2ccc(C([NH-])=O)nc2c1: N | 1508

COc1ccc2ccc(CN)nc2c1:

- COc1ccc2ccc(C[NH-])nc2c1: N | 1611

COc1ccc2ccc(N)cc2n1:

- COc1ccc2ccc([NH-])cc2n1: N | 1493

COc1ccc2ccc(N)nc2c1:

- COc1ccc2ccc([NH-])nc2c1: N | 1488

COc1ccc2ccc(NC(C)=O)nc2c1:

- COc1ccc2ccc([N-]C(C)=O)nc2c1: N | 1457
- [CH2-]C(=O)Nc1ccc2ccc(OC)cc2n1: C | 1513

COc1ccc2ccc(O)cc2n1:

- COc1ccc2ccc([O-])cc2n1: O | 1427

COc1ccc2ccc(O)nc2c1:

- COc1ccc2ccc([O-])nc2c1: O | 1436

COc1ccc2ccc(OC(C)=O)cc2n1:

- [CH2-]C(=O)Oc1ccc2ccc(OC)nc2c1: C | 1500